Distorted molecules, calculated positions (Å), relaxed positions (Å), forces (eV/Å, ±0.009) and work on the way back, half of force times distance (eV). Atoms in the order of the SMILES, hydrogens last

# COc1ccc(CC(=O)c2ccc(F)cc2)cc1

atom,x (Å),y (Å),z (Å),x0 (Å),y0 (Å),z0 (Å),Fx (eV/Å),Fy (eV/Å),Fz (eV/Å),work (eV)
C1,-0.180,-4.177,2.635,-0.203,-4.145,2.668,-1.268,1.144,1.372,0.056
O2,0.236,-3.961,1.334,0.234,-3.989,1.332,0.313,-0.777,-0.792,0.011
C3,0.672,-2.730,0.971,0.642,-2.748,0.959,-0.762,-0.919,-0.485,0.023
C4,0.662,-1.653,1.803,0.675,-1.642,1.803,0.730,1.426,-0.347,0.013
C5,1.100,-0.411,1.319,1.114,-0.414,1.309,0.256,-0.959,-1.795,0.012
C6,1.519,-0.248,-0.027,1.518,-0.267,-0.013,-0.645,-1.904,0.740,0.024
C7,1.955,1.070,-0.524,1.991,1.073,-0.529,2.082,0.175,-1.636,0.042
C8,1.054,2.171,-0.119,1.052,2.187,-0.109,-0.617,1.054,1.180,0.015
O9,1.375,2.930,0.789,1.367,2.951,0.783,-0.110,-0.362,-0.585,-0.002
C10,-0.302,2.289,-0.748,-0.277,2.307,-0.778,2.290,-0.859,-0.263,0.025
C11,-1.107,3.318,-0.389,-1.126,3.342,-0.378,-0.507,2.154,1.811,0.041
C12,-2.342,3.490,-0.973,-2.373,3.500,-0.959,-0.691,1.690,1.276,0.028
C13,-2.740,2.614,-1.924,-2.756,2.606,-1.946,-0.650,-1.028,-1.730,0.028
F14,-3.928,2.777,-2.537,-3.962,2.753,-2.512,-0.105,0.145,0.284,0.004
C15,-1.956,1.575,-2.373,-1.945,1.570,-2.368,1.845,-0.835,0.436,0.013
C16,-0.656,1.434,-1.760,-0.697,1.425,-1.775,-3.239,-0.053,-1.361,0.077
C17,1.522,-1.399,-0.865,1.478,-1.389,-0.843,-0.869,0.677,1.186,0.036
C18,1.024,-2.601,-0.364,1.049,-2.617,-0.369,1.198,-0.478,-1.489,0.023
H19,0.587,-3.928,3.372,0.597,-3.915,3.375,0.154,-0.131,-0.073,0.000
H20,-0.504,-5.204,2.784,-0.487,-5.187,2.771,0.249,-0.025,-0.410,0.005
H21,-1.065,-3.523,2.879,-1.065,-3.510,2.877,0.653,-0.528,-0.200,-0.003
H22,0.368,-1.757,2.808,0.368,-1.716,2.834,-0.285,0.028,0.978,0.013
H23,1.142,0.430,1.946,1.139,0.440,1.974,-0.093,0.921,0.852,0.017
H24,2.091,1.035,-1.655,2.077,1.040,-1.615,-0.279,0.075,1.331,0.029
H25,2.962,1.293,-0.106,2.969,1.322,-0.117,-0.641,0.062,-0.268,0.000
H26,-0.763,4.026,0.415,-0.788,4.014,0.397,-0.355,-0.906,-0.985,0.019
H27,-3.023,4.303,-0.654,-3.044,4.293,-0.664,0.576,-0.612,-0.336,-0.001
H28,-2.290,0.858,-3.147,-2.291,0.896,-3.137,0.163,0.742,0.593,0.017
H29,-0.095,0.606,-2.103,-0.064,0.607,-2.084,0.782,-0.495,-0.015,0.012
H30,1.808,-1.308,-1.902,1.790,-1.300,-1.876,0.089,-0.069,-0.044,-0.002
H31,1.052,-3.488,-1.034,1.020,-3.487,-1.010,-0.264,0.648,0.774,0.014

Sum of the work: 0.585 eV. Energy above the relaxed shape: 0.589 eV

# N[C@H]1CC[C@H]([N+](=O)[O-])C1

atom,x (Å),y (Å),z (Å),x0 (Å),y0 (Å),z0 (Å),Fx (eV/Å),Fy (eV/Å),Fz (eV/Å),work (eV)
N1,-1.032,1.906,-0.323,-1.006,1.890,-0.292,0.650,-1.143,3.238,0.068
C2,0.280,1.329,0.057,0.290,1.302,0.048,0.111,-0.988,-0.646,0.017
C3,0.154,0.510,1.339,0.156,0.509,1.343,0.263,0.552,0.486,0.001
C4,-0.640,-0.715,0.933,-0.635,-0.735,0.928,0.120,0.572,-0.860,-0.003
C5,-0.252,-0.938,-0.535,-0.247,-0.984,-0.540,-1.188,-2.334,-1.006,0.053
N6,0.547,-2.240,-0.690,0.556,-2.244,-0.676,0.443,-0.179,0.810,0.008
O7,0.202,-3.070,-1.536,0.200,-3.058,-1.515,0.407,0.849,0.795,0.013
O8,1.497,-2.357,0.104,1.527,-2.372,0.056,-0.785,-0.254,-1.055,0.015
C9,0.606,0.191,-0.956,0.617,0.215,-0.969,1.003,1.994,-0.596,0.033
H10,-1.291,2.566,0.424,-1.275,2.576,0.400,-0.030,-0.192,-0.949,0.010
H11,-0.950,2.332,-1.186,-0.953,2.372,-1.179,0.006,1.365,-1.872,0.021
H12,1.125,2.028,0.094,1.097,2.039,0.107,-0.325,0.152,0.033,0.006
H13,1.158,0.200,1.689,1.148,0.226,1.694,-0.498,0.291,-0.192,0.006
H14,-0.338,1.085,2.131,-0.337,1.076,2.133,0.138,-0.145,0.007,0.001
H15,-1.694,-0.545,0.977,-1.703,-0.539,0.970,-0.619,0.205,0.034,0.003
H16,-0.412,-1.554,1.526,-0.416,-1.598,1.550,0.279,-1.049,0.689,0.031
H17,-1.105,-1.165,-1.221,-1.105,-1.138,-1.183,0.561,0.580,0.734,0.022
H18,0.420,0.540,-1.987,0.418,0.518,-1.996,0.093,-0.332,0.354,0.002
H19,1.682,-0.061,-0.867,1.668,-0.055,-0.881,-0.632,0.055,-0.004,0.005

Sum of the work: 0.311 eV. Energy above the relaxed shape: 0.309 eV

# NC(=O)[C@H]1CC[C@H](C(F)(F)F)C1

atom,x (Å),y (Å),z (Å),x0 (Å),y0 (Å),z0 (Å),Fx (eV/Å),Fy (eV/Å),Fz (eV/Å),work (eV)
N1,-1.444,-0.990,2.694,-1.622,-0.877,2.730,-6.609,0.807,5.797,0.738
C2,-1.197,-0.918,1.396,-1.165,-1.033,1.461,-0.433,-6.224,-1.503,0.302
O3,-1.809,-1.815,0.581,-1.750,-1.716,0.640,2.745,5.335,3.008,0.434
C4,0.134,-0.226,1.274,0.094,-0.264,1.116,-0.964,-2.390,-6.817,0.603
C5,1.113,-1.139,0.401,1.076,-1.140,0.300,-9.968,1.658,-6.125,0.493
C6,1.521,-0.403,-0.969,1.350,-0.371,-0.996,-12.328,-9.512,-0.543,0.909
C7,0.034,0.402,-1.052,0.049,0.395,-1.214,0.443,-1.701,-5.247,0.434
C8,0.091,1.520,-2.190,0.148,1.481,-2.245,6.679,-5.471,0.552,0.282
F9,-0.979,2.006,-2.507,-1.011,2.142,-2.383,-4.027,3.012,-0.978,0.209
F10,1.117,2.387,-1.944,1.080,2.396,-1.937,-1.420,0.240,-0.258,0.026
F11,0.575,0.820,-3.430,0.467,0.993,-3.451,-0.952,1.277,2.349,0.137
C12,-0.252,0.864,0.302,-0.281,0.914,0.184,0.868,-3.660,-0.850,-0.054
H13,-1.154,-0.325,3.482,-1.150,-0.297,3.394,0.287,-0.922,-2.398,0.093
H14,-2.579,-1.174,3.029,-2.489,-1.314,2.984,4.152,-0.058,-1.760,0.231
H15,0.585,0.099,2.104,0.559,0.111,2.028,1.078,1.085,3.368,-0.135
H16,1.914,-1.315,0.752,1.985,-1.356,0.855,10.128,-2.819,5.761,0.714
H17,0.521,-2.085,0.127,0.586,-2.083,0.066,1.121,1.389,0.433,0.025
H18,1.560,-1.088,-1.856,1.606,-1.024,-1.827,0.626,1.009,1.035,0.062
H19,1.989,0.342,-0.871,2.167,0.341,-0.859,8.162,9.591,1.159,0.729
H20,-0.763,-0.239,-1.538,-0.735,-0.289,-1.545,0.883,0.121,1.044,0.006
H21,0.404,1.565,0.349,0.354,1.773,0.407,3.458,5.408,1.327,0.514
H22,-1.214,1.093,0.364,-1.319,1.221,0.289,-3.930,1.826,0.645,0.299

Sum of the work: 7.050 eV. Energy above the relaxed shape: 7.056 eV